**Tautomeric equilibria, computed (gas phase, 298.15 K, ±0.4 to 0.8 kcal/mol)**

tautomer A: tautomer B; ΔH (A to B) (kcal/mol); ΔG (A to B) (kcal/mol)
C=C(O)N(C)C1(C)N(C(=O)NCO)C1(CC)NO: CCC1(NO)N(C(=O)NCO)C1(C)N(C)C(C)=O; -23.6; -25.0
CCC1(NO)N(C(O)=NCO)C1(C)N(C)C(C)=O: CCC1(NO)N(C(=O)NCO)C1(C)N(C)C(C)=O; -18.5; -19.3
C=C(O)N(C)C1(C)N(C(O)=NCO)C1(CC)NO: CCC1(NO)N(C(=O)NCO)C1(C)N(C)C(C)=O; -43.3; -44.4
N#Cc1cc2cc(C(O)=CCl)ccc2o1: N#Cc1cc2cc(C(=O)CCl)ccc2o1; -6.3; -6.6
C=C(C)C(O)=C1CO1: C=C(C)C(=O)C1CO1; -16.7; -16.7
CC(O)=NCOC(=O)Cc1ccccc1: CC(=O)NCOC(=O)Cc1ccccc1; -15.5; -15.7
C=C(O)NCOC(O)=Cc1ccccc1: CC(=O)NCOC(=O)Cc1ccccc1; -48.5; -48.4
C=C(O)NCOC(=O)Cc1ccccc1: CC(=O)NCOC(=O)Cc1ccccc1; -26.2; -26.1
CC(O)=NCOC(O)=Cc1ccccc1: CC(=O)NCOC(=O)Cc1ccccc1; -37.3; -37.5